Geometry and vibrations (computed, gas phase, Å, at the energy minimum)

CC(=O)N/C=C(/C)c1ccc(Cl)cc1, C11H12ClNO:

Harmonic vibrations (cm^-1): 33, 47, 50, 57, 93, 118, 165, 186, 195, 248, 297, 320, 345, 381, 414, 435, 496, 529, 579, 585, 587, 627, 645, 659, 739, 781, 846, 852, 906, 960, 971, 988, 999, 1034, 1040, 1057, 1069, 1106, 1122, 1125, 1197, 1198, 1252, 1283, 1296, 1326, 1380, 1406, 1419, 1426, 1476, 1486, 1494, 1500, 1523, 1537, 1607, 1643, 1724, 1763, 3030, 3054, 3089, 3126, 3130, 3162, 3181, 3189, 3211, 3213, 3219, 3631
Zero-point energy: 129.9 kcal/mol
Entropy at 298.15 K (vibrations below 60 cm^-1 counted as 60): 505.2 J/(mol K)
Rotational constants (GHz): 1.044, 0.285, 0.236

26
CC(=O)N/C=C(/C)c1ccc(Cl)cc1
C 3.2504 -1.9561 -1.0625
C 2.7744 -0.5593 -1.3701
O 3.4126 0.2176 -2.0520
N 1.5720 -0.2231 -0.8014
C 1.0292 1.0562 -0.9092
C -0.1386 1.4392 -0.3734
C -0.6019 2.8619 -0.4966
C -1.0084 0.4917 0.3627
C -1.4324 -0.7044 -0.2245
C -2.2412 -1.6006 0.4652
C -2.6374 -1.2954 1.7597
Cl -3.6340 -2.4097 2.6316
C -2.2463 -0.1079 2.3642
C -1.4396 0.7775 1.6616
H 3.9604 -1.9087 -0.2380
H 3.7680 -2.3469 -1.9330
H 2.4381 -2.6248 -0.7844
H 1.0987 -0.9024 -0.2316
H 1.6610 1.7375 -1.4594
H -0.7471 3.3199 0.4827
H 0.1249 3.4595 -1.0430
H -1.5582 2.9143 -1.0191
H -1.1399 -0.9272 -1.2423
H -2.5702 -2.5197 0.0035
H -2.5653 0.1132 3.3719
H -1.1294 1.6978 2.1372

CC(=O)N/C=C(\C)c1ccc(Cl)cc1, C11H12ClNO:

Harmonic vibrations (cm^-1): 20, 39, 50, 57, 82, 109, 130, 184, 221, 250, 298, 306, 366, 402, 416, 449, 477, 511, 517, 544, 622, 628, 642, 685, 727, 789, 837, 842, 921, 963, 971, 973, 982, 1018, 1031, 1053, 1058, 1092, 1124, 1131, 1203, 1217, 1259, 1295, 1307, 1331, 1365, 1407, 1416, 1437, 1478, 1485, 1496, 1509, 1522, 1539, 1610, 1643, 1716, 1766, 3031, 3058, 3096, 3117, 3140, 3152, 3191, 3192, 3212, 3213, 3231, 3666
Zero-point energy: 129.8 kcal/mol
Entropy at 298.15 K (vibrations below 60 cm^-1 counted as 60): 508.0 J/(mol K)
Rotational constants (GHz): 1.771, 0.214, 0.194

26
CC(=O)N/C=C(\C)c1ccc(Cl)cc1
C 4.2456 -1.5279 -1.3906
C 2.9065 -0.8662 -1.5921
O 2.5731 -0.3780 -2.6522
N 2.0935 -0.8429 -0.4844
C 0.8346 -0.2501 -0.5049
C 0.0122 -0.1539 0.5524
C 0.3627 -0.7184 1.9015
C -1.3051 0.4942 0.3977
C -1.5285 1.4969 -0.5545
C -2.7735 2.0894 -0.7011
C -3.8194 1.6902 0.1217
Cl -5.3734 2.4348 -0.0486
C -3.6283 0.7128 1.0856
C -2.3755 0.1257 1.2187
H 4.3434 -2.0136 -0.4220
H 4.3922 -2.2601 -2.1801
H 5.0210 -0.7710 -1.4894
H 2.4265 -1.2722 0.3584
H 0.5709 0.1212 -1.4830
H -0.0802 -1.7043 2.0558
H -0.0017 -0.0675 2.6948
H 1.4389 -0.8157 2.0388
H -0.7129 1.8383 -1.1763
H -2.9323 2.8657 -1.4347
H -4.4491 0.4142 1.7205
H -2.2413 -0.6414 1.9682

CC(=O)O/C(C)=C/C(=O)O, C6H8O4:

Harmonic vibrations (cm^-1): 38, 53, 58, 92, 119, 151, 220, 238, 300, 361, 434, 498, 510, 598, 608, 647, 702, 767, 840, 876, 914, 992, 1031, 1055, 1072, 1077, 1130, 1229, 1251, 1320, 1395, 1410, 1431, 1480, 1483, 1487, 1501, 1727, 1796, 1823, 3053, 3068, 3123, 3144, 3185, 3190, 3220, 3774
Zero-point energy: 86.4 kcal/mol
Entropy at 298.15 K (vibrations below 60 cm^-1 counted as 60): 439.1 J/(mol K)
Rotational constants (GHz): 3.148, 0.647, 0.596

18
CC(=O)O/C(C)=C/C(=O)O
C 2.8660 1.4796 -0.5312
C 1.7203 0.8653 0.2103
O 1.5608 0.8600 1.3978
O 0.8349 0.3107 -0.6664
C -0.2465 -0.3845 -0.1241
C 0.1039 -1.6813 0.5073
C -1.4464 0.1678 -0.3240
C -2.7217 -0.4442 0.0766
O -2.9029 -1.5242 0.5829
O -3.7456 0.3913 -0.2076
H 2.4995 2.3029 -1.1412
H 3.3120 0.7463 -1.1987
H 3.5989 1.8435 0.1793
H 0.7375 -1.5006 1.3738
H 0.6683 -2.2801 -0.2079
H -0.7904 -2.2124 0.8092
H -1.5029 1.1283 -0.8124
H -4.5457 -0.0683 0.0761